**Tautomeric equilibria, calculated (isolated molecules, 298.15 K, from a machine-learned potential, ±0.02 eV)**

tautomer A: tautomer B, ΔH (A to B) (eV), ΔG (A to B) (eV)
CC(C)(C)C1CC(C#N)OC1=O: CC(C)(C)C1=C(O)OC(C#N)C1, 1.021, 0.999
CC(C)(C)C1CC(C(=O)O)OC1=O: CC(C)(C)C1CC(=C(O)O)OC1=O, 1.031, 0.984
CC(C)(C)C1CC(C(=O)O)OC1=O: CC(C)(C)C1=C(O)OC(C(=O)O)C1, 1.042, 1.023
CC(C)(C)C1CC(C(F)(F)F)C(=O)O1: CC(C)(C)C1CC(C(F)(F)F)=C(O)O1, 0.848, 0.843
CC(C)(C)C1CC(C2CC2)C(=O)O1: CC(C)(C)C1CC(C2CC2)=C(O)O1, 1.011, 1.015